**Acidities (calculated, isolated molecules, 298.15 K, ±2 kJ/mol)**

O=C(COO)NCCO

ion formed	atom	deprotonation enthalpy (kJ/mol)
O=C(CO[O-])NCCO	O	1425
O=C(COO)[N-]CCO	N	1444

C=CCC(=O)CSC

ion formed	atom	deprotonation enthalpy (kJ/mol)
C=C[CH-]C(=O)CSC	C	1456
C=CCC(=O)[CH-]SC	C	1479

CC(CCN)C1CC1

ion formed	atom	deprotonation enthalpy (kJ/mol)
CC(CC[NH-])C1CC1	N	1651

ONCCn1cnnc1

ion formed	atom	deprotonation enthalpy (kJ/mol)
[O-]NCCn1cnnc1	O	1504
O[N-]CCn1cnnc1	N	1548